# Bonds broken and formed (computed, gas phase, 298.15 K, bond dissociation enthalpies in kcal/mol, ±0.4 kcal/mol)

propionic acid (CCC(=O)O) + hydrogen fluoride (F) -> CCC(=O)F + water (O)
Broken: C-O in propionic acid (CCC(=O)O) 109.4, F-H in hydrogen fluoride (F) 136.3
Formed: C-F in CCC(=O)F 121.9, O-H in water (O) 118.6
ΔH = 245.7 - 240.5 = 5.2 kcal/mol